Computed enthalpies of isomers (isolated molecules, 298.15 K, from a machine-learned potential, ±0.2 kcal/mol)

**C5H8N2O5**

isomer	enthalpy above the lowest of these (kcal/mol)
O=C(CCCO)O/N=C\[N+](=O)[O-]	0.8
O=C(CCCO)O/N=C/[N+](=O)[O-]	0.0

**C11H13N**

isomer	enthalpy above the lowest of these (kcal/mol)
CC#C[C@@H]1CCC=C[C@@H]1CC#N	0.4
CC#C[C@@H]1CCC=C[C@H]1CC#N	0.0